# Conformers (computed, isolated molecules, atoms numbered as in the SMILES, hydrogens last, ±0.4 kJ/mol)

## ON[C@@H]1CCN[C@]2(S)NCN[C@H]2C1

conformer: shape | energy above the lowest (kJ/mol)
1: H14-O1-N2-C3 129°; O1-N2-C3-C4 -76°; N6-C7-S8-H22 -87° | 0.0
2: H14-O1-N2-C3 128°; O1-N2-C3-C4 -75°; N6-C7-S8-H22 72° | 1.3
3: H14-O1-N2-C3 127°; O1-N2-C3-C4 52°; N6-C7-S8-H22 -83° | 3.7
4: H14-O1-N2-C3 124°; O1-N2-C3-C4 175°; N6-C7-S8-H22 -85° | 5.1
5: H14-O1-N2-C3 126°; O1-N2-C3-C4 177°; N6-C7-S8-H22 75° | 7.1

## ON[C@@H]1CCNS1

1: H8-O1-N2-C3 127°; O1-N2-C3-C4 -76° | 0.0
2: H8-O1-N2-C3 52°; O1-N2-C3-C4 70° | 0.3
3: H8-O1-N2-C3 -125°; O1-N2-C3-C4 -58° | 0.4
4: H8-O1-N2-C3 124°; O1-N2-C3-C4 177° | 1.4
5: H8-O1-N2-C3 -111°; O1-N2-C3-C4 179° | 3.7

## ON[C@@H]1CCON1

1: H8-O1-N2-C3 125°; O1-N2-C3-C4 169° | 0.0
2: H8-O1-N2-C3 49°; O1-N2-C3-C4 66° | 5.0
3: H8-O1-N2-C3 -98°; O1-N2-C3-C4 -170° | 5.5
4: H8-O1-N2-C3 -126°; O1-N2-C3-C4 64°; hydrogen bond N7-H···O1 2.25 Å | 6.1

## ON[C@@H]1CCS[C@@H](F)N1B(O)O

1: H13-O1-N2-C3 126°; O1-N2-C3-C4 -68°; C7-N9-B10-O11 17°; N9-B10-O11-H21 178°; N9-B10-O12-H22 -2°; N2 on C3 equatorial; F8 on C7 axial; B10 on N9 axial | 0.0
2: H13-O1-N2-C3 114°; O1-N2-C3-C4 49°; C7-N9-B10-O11 -10°; N9-B10-O11-H21 -179°; N9-B10-O12-H22 -1° | 3.3
3: H13-O1-N2-C3 127°; O1-N2-C3-C4 -69°; C7-N9-B10-O11 15°; N9-B10-O11-H21 -13°; N9-B10-O12-H22 -1°; N2 on C3 equatorial; F8 on C7 axial; B10 on N9 axial | 24.2
4: H13-O1-N2-C3 -59°; O1-N2-C3-C4 -74°; C7-N9-B10-O11 166°; N9-B10-O11-H21 169°; N9-B10-O12-H22 170°; N2 on C3 equatorial; F8 on C7 axial; B10 on N9 equatorial; hydrogen bond N2-H···O11 2.07 Å | 47.7

## ON[C@@H]1CCSC[C@@H]1C(O)(F)F

1: H13-O1-N2-C3 -119°; O1-N2-C3-C4 -64°; C7-C8-C9-O10 -63°; C8-C9-O10-H23 -39°; N2 on C3 axial; C9 on C8 equatorial | 0.0
2: H13-O1-N2-C3 -118°; O1-N2-C3-C4 -159°; C7-C8-C9-O10 174°; C8-C9-O10-H23 46°; N2 on C3 equatorial; C9 on C8 axial | 10.3
3: H13-O1-N2-C3 -101°; O1-N2-C3-C4 -148°; C7-C8-C9-O10 -53°; C8-C9-O10-H23 172°; N2 on C3 axial; C9 on C8 equatorial; hydrogen bond O1-H···O10 2.12 Å | 13.2
4: H13-O1-N2-C3 -124°; O1-N2-C3-C4 -55°; C7-C8-C9-O10 -173°; C8-C9-O10-H23 -178°; N2 on C3 axial; C9 on C8 equatorial | 17.3
5: H13-O1-N2-C3 106°; O1-N2-C3-C4 54°; C7-C8-C9-O10 -167°; C8-C9-O10-H23 59° | 18.3

## ON[C@@H]1CCSC[C@H]1C(O)(F)F

1: H13-O1-N2-C3 118°; O1-N2-C3-C4 53°; C7-C8-C9-O10 -178°; C8-C9-O10-H23 -43°; N2 on C3 equatorial; C9 on C8 equatorial | 0.0
2: H13-O1-N2-C3 -120°; O1-N2-C3-C4 -65°; C7-C8-C9-O10 -175°; C8-C9-O10-H23 -38°; N2 on C3 equatorial; C9 on C8 equatorial | 0.7
3: H13-O1-N2-C3 125°; O1-N2-C3-C4 -71°; C7-C8-C9-O10 72°; C8-C9-O10-H23 -176°; N2 on C3 equatorial; C9 on C8 equatorial | 14.4
4: H13-O1-N2-C3 117°; O1-N2-C3-C4 59°; C7-C8-C9-O10 73°; C8-C9-O10-H23 -180°; N2 on C3 equatorial; C9 on C8 equatorial | 14.9
5: H13-O1-N2-C3 125°; O1-N2-C3-C4 -73°; C7-C8-C9-O10 -170°; C8-C9-O10-H23 176°; N2 on C3 equatorial; C9 on C8 equatorial; hydrogen bond N2-H···O10 2.06 Å | 15.9